Computed enthalpies of isomers (isolated molecules, 298.15 K)

C7H13N5O (±0.02 eV):

| isomer | enthalpy above the lowest of these (eV) |
| --- | --- |
| C1CNCN(CCc2nnno2)C1 | 2.285 |
| CNc1nc(CO)cc(CNN)n1 | 0.588 |
| CC(=O)Nc1nnnn1C(C)(C)C | 0.391 |
| Cc1nnnn1C(C)(C)CC(N)=O | 0.000 |

C12H12F3N5O3S (±0.015 eV):

| isomer | enthalpy above the lowest of these (eV) |
| --- | --- |
| O=C(O[C@H]1CCC[C@@H]1NCc1nncs1)c1nnc(C(F)(F)F)o1 | 0.006 |
| O=C(O[C@H]1CCC[C@H]1NCc1nncs1)c1nnc(C(F)(F)F)o1 | 0.000 |

C11H18F3NO2 (±0.012 eV):

| isomer | enthalpy above the lowest of these (eV) |
| --- | --- |
| CO[C@H]1C[C@H](OC(F)(F)F)[C@H]2C[C@H](C)CN[C@@H]21 | 0.121 |
| CO[C@H]1C[C@H](OC(F)(F)F)[C@H]2C[C@@H](C)CN[C@H]21 | 0.116 |
| CO[C@H]1C[C@H](OC(F)(F)F)[C@@H]2C[C@H](C)CN[C@H]21 | 0.100 |
| CO[C@H]1C[C@H](OC(F)(F)F)[C@H]2C[C@H](C)CN[C@H]21 | 0.000 |